**Conformers (computed, gas phase, atoms numbered as in the SMILES, hydrogens last, ±0.4 kJ/mol)**

COc1cccnc1NC(C)=O

conformer,shape,energy above the lowest (kJ/mol)
1,C1-O2-C3-C4 1°; N7-C8-N9-C10 0°; C8-N9-C10-C11 0°,0.00
2,C1-O2-C3-C4 -49°; N7-C8-N9-C10 127°; C8-N9-C10-C11 -176°,13.94

COc1cccnc1OC

conformer,shape,energy above the lowest (kJ/mol)
1,C1-O2-C3-C4 0°; N7-C8-O9-C10 0°,0.00
2,C1-O2-C3-C4 -115°; N7-C8-O9-C10 -1°,5.79
3,C1-O2-C3-C4 -179°; N7-C8-O9-C10 0°,12.79

COc1cccnc1OP(=O)(O)O

conformer,shape,energy above the lowest (kJ/mol)
1,C1-O2-C3-C4 2°; N7-C8-O9-P10 21°; C8-O9-P10-O11 -173°; O9-P10-O12-H20 36°; O9-P10-O13-H21 99°; hydrogen bond O12-H···N7 1.81 Å,0.00
2,C1-O2-C3-C4 0°; N7-C8-O9-P10 28°; C8-O9-P10-O11 73°; O9-P10-O12-H20 47°; O9-P10-O13-H21 -111°; hydrogen bond O12-H···N7 1.90 Å,0.99
3,C1-O2-C3-C4 -120°; N7-C8-O9-P10 -22°; C8-O9-P10-O11 174°; O9-P10-O12-H20 -98°; O9-P10-O13-H21 -37°; hydrogen bond O13-H···N7 1.82 Å,4.45
4,C1-O2-C3-C4 1°; N7-C8-O9-P10 -27°; C8-O9-P10-O11 -68°; O9-P10-O12-H20 -64°; O9-P10-O13-H21 -52°; hydrogen bond O13-H···N7 1.96 Å,6.13

COc1cccnc1Oc1ccccc1

conformer,shape,energy above the lowest (kJ/mol)
1,C1-O2-C3-C4 0°; N7-C8-O9-C10 5°; C8-O9-C10-C11 -112°,0.00
2,C1-O2-C3-C4 0°; N7-C8-O9-C10 0°; C8-O9-C10-C11 92°,0.07
3,C1-O2-C3-C4 3°; N7-C8-O9-C10 -117°; C8-O9-C10-C11 -156°,5.06
4,C1-O2-C3-C4 -114°; N7-C8-O9-C10 -12°; C8-O9-C10-C11 118°,5.86
5,C1-O2-C3-C4 -130°; N7-C8-O9-C10 13°; C8-O9-C10-C11 61°,6.48

COc1ncccc1B(O)O

conformer,shape,energy above the lowest (kJ/mol)
1,C1-O2-C3-N4 0°; C7-C8-B9-O10 0°; C8-B9-O10-H18 180°; C8-B9-O11-H19 0°,0.00
2,C1-O2-C3-N4 -2°; C7-C8-B9-O10 0°; C8-B9-O10-H18 -1°; C8-B9-O11-H19 0°,16.91
3,C1-O2-C3-N4 0°; C7-C8-B9-O10 0°; C8-B9-O10-H18 0°; C8-B9-O11-H19 -180°,33.10

COc1ncccc1C(C)C

conformer,shape,energy above the lowest (kJ/mol)
1,C1-O2-C3-N4 -2°; C7-C8-C9-C10 23°,0.00
2,C1-O2-C3-N4 0°; C7-C8-C9-C10 -116°,2.55